# Bonds broken and formed (calculated, isolated molecules, 298.15 K, bond dissociation enthalpies in kJ/mol, ±2 kJ/mol)

CC(=O)c1ccn[nH]1 + hydrogen fluoride, F → CC(=O)F + c1cn[nH]c1: ΔH 8 kJ/mol
  broken: C-C in CC(=O)c1ccn[nH]1 448, F-H in hydrogen fluoride, F 570
  formed: C-F in CC(=O)F 509, C-H in c1cn[nH]c1 501